Calculated reaction thermochemistry (isolated molecules, 298.15 K, from a machine-learned potential, ±0.7 kcal/mol)

reaction: type | reaction enthalpy (kcal/mol) | Gibbs energy of reaction (kcal/mol)
- CC(C)C1CCCC(F)O1 + ClCl -> CC(C)(Cl)C1CCCC(F)O1 + Cl: chlorination of a saturated carbon | -32.7 | -31.6
- CC(C)C1CCCC(F)O1 + ClCl -> CC(C)C1CCC(Cl)C(F)O1 + Cl: chlorination of a saturated carbon | -28.9 | -28.3
- CC(C)C1CCCC(F)O1 + C -> CC1CCCC(F)O1 + CCC: exchange of groups with methane | 3.5 | 1.8